# Acidities of C#CCN(C)[N+](=O)[O-], computed (gas phase, 298.15 K, machine-learned potential, ±0.5 kcal/mol)

ion formed: atom, deprotonation enthalpy (kcal/mol)
[C-]#CCN(C)[N+](=O)[O-]: C, 363.6